**Tautomeric equilibria, computed (isolated molecules, 298.15 K, from a machine-learned potential, ±0.5 kcal/mol)**

tautomer A: tautomer B, ΔH (A to B) (kcal/mol), ΔG (A to B) (kcal/mol)
C=C(O)NCC=CCS: CC(=O)NCC=CCS, -24.7, -24.7
CC(O)=NCC=CCS: CC(=O)NCC=CCS, -14.0, -14.2
C=C(O)NCC=CCS(C)(=O)=O: CC(=O)NCC=CCS(C)(=O)=O, -25.7, -26.2
CC(O)=NCC=CCS(C)(=O)=O: CC(=O)NCC=CCS(C)(=O)=O, -13.9, -14.8